**Calculated vibrations (gas phase, harmonic)**

O=C(O)C[P@@H][N+](=O)[O-], C2H4NO4P:

Frequencies (harmonic, cm-1): 44, 62, 75, 163, 244, 330, 411, 438, 511, 561, 617, 656, 719, 796, 842, 897, 906, 963, 1159, 1187, 1276, 1356, 1388, 1437, 1565, 1816, 2466, 3049, 3139, 3763
Zero-point energy: 46.9 kcal/mol
Entropy at 298.15 K (vibrations below 60 cm^-1 counted as 60): 388.5 J/(mol K)
Rotational constants (GHz): 2.885, 1.250, 1.101

O=C(O)C[P@@H]c1ccco1, C6H7O3P:

Frequencies (harmonic, cm-1): 36, 50, 84, 106, 169, 234, 318, 417, 460, 530, 591, 606, 646, 667, 709, 762, 815, 838, 865, 890, 899, 906, 922, 970, 1027, 1097, 1124, 1158, 1194, 1227, 1245, 1248, 1375, 1408, 1453, 1501, 1597, 1812, 2432, 3072, 3146, 3258, 3269, 3290, 3778
Zero-point energy: 77.5 kcal/mol
Entropy at 298.15 K (vibrations below 60 cm^-1 counted as 60): 413.5 J/(mol K)
Rotational constants (GHz): 1.868, 0.904, 0.715